## Computed conformers (isolated molecules, atoms numbered as in the SMILES, hydrogens last, from a machine-learned potential, ±0.4 kJ/mol)

### CN(C)CNC(=O)[C@@H](N)c1cccs1

conformer  shape                                                                                                                      ΔE (kJ/mol)
1          C1-N2-C4-N5 -63°; N2-C4-N5-C6 93°; C4-N5-C6-O7 11°; N5-C6-C8-N9 -25°; C6-C8-N9-H25 -73°                                    0.0
2          C1-N2-C4-N5 -63°; N2-C4-N5-C6 -100°; C4-N5-C6-O7 3°; N5-C6-C8-N9 -26°; C6-C8-N9-H25 171°                                   1.2
3          C1-N2-C4-N5 -70°; N2-C4-N5-C6 110°; C4-N5-C6-O7 3°; N5-C6-C8-N9 -144°; C6-C8-N9-H25 -38°                                   3.7
4          C1-N2-C4-N5 -62°; N2-C4-N5-C6 -92°; C4-N5-C6-O7 -10°; N5-C6-C8-N9 157°; C6-C8-N9-H25 149°; hydrogen bond N9-H···O7 2.16 Å  5.5
5          C1-N2-C4-N5 -169°; N2-C4-N5-C6 -110°; C4-N5-C6-O7 -12°; N5-C6-C8-N9 152°; C6-C8-N9-H25 151°                                7.1

### CNC(=O)[C@@H](N)C(=O)O

conformer  shape                                                                                                                                                                                    ΔE (kJ/mol)
1          C1-N2-C3-O4 2°; N2-C3-C5-N6 3°; C3-C5-N6-H15 128°; C3-C5-C7-O8 -139°; C5-C7-O9-H17 -12°; hydrogen bond N2-H···N6 2.12 Å; hydrogen bond N6-H···O8 2.13 Å; hydrogen bond O9-H···O4 1.74 Å  0.0
2          C1-N2-C3-O4 -4°; N2-C3-C5-N6 -172°; C3-C5-N6-H15 -5°; C3-C5-C7-O8 62°; C5-C7-O9-H17 -1°; hydrogen bond N2-H···O8 2.06 Å; hydrogen bond N6-H···O4 2.06 Å; hydrogen bond O9-H···N6 1.86 Å  1.6
3          C1-N2-C3-O4 1°; N2-C3-C5-N6 19°; C3-C5-N6-H15 86°; C3-C5-C7-O8 -90°; C5-C7-O9-H17 -176°; hydrogen bond N2-H···N6 2.14 Å                                                                  21.9